Conformers, computed (isolated molecules, atoms numbered as in the SMILES, hydrogens last, machine-learned potential, ±0.4 kJ/mol)

CO[C@@](O)([SiH3])CC(C)=O

| conformer | shape | ΔE (kJ/mol) |
| --- | --- | --- |
| 1 | C1-O2-C3-O4 -62°; O2-C3-O4-H13 -77°; O2-C3-C6-C7 56°; C3-C6-C7-C8 -117°; hydrogen bond O4-H···O9 1.94 Å | 0.0 |
| 2 | C1-O2-C3-O4 60°; O2-C3-O4-H13 69°; O2-C3-C6-C7 -67°; C3-C6-C7-C8 148° | 11.5 |
| 3 | C1-O2-C3-O4 -61°; O2-C3-O4-H13 -155°; O2-C3-C6-C7 170°; C3-C6-C7-C8 152°; hydrogen bond O4-H···O9 1.88 Å | 14.0 |
| 4 | C1-O2-C3-O4 57°; O2-C3-O4-H13 -160°; O2-C3-C6-C7 179°; C3-C6-C7-C8 140°; hydrogen bond O4-H···O9 1.89 Å | 15.0 |

CO[C@@](O)([SiH3])CC1CC1

| conformer | shape | ΔE (kJ/mol) |
| --- | --- | --- |
| 1 | C1-O2-C3-O4 -62°; O2-C3-O4-H13 -74°; O2-C3-C6-C7 62°; C3-C6-C7-C8 159° | 0.0 |
| 2 | C1-O2-C3-O4 -65°; O2-C3-O4-H13 -67°; O2-C3-C6-C7 -63°; C3-C6-C7-C8 -162° | 0.6 |
| 3 | C1-O2-C3-O4 63°; O2-C3-O4-H13 60°; O2-C3-C6-C7 -59°; C3-C6-C7-C8 -91° | 0.9 |
| 4 | C1-O2-C3-O4 65°; O2-C3-O4-H13 59°; O2-C3-C6-C7 -169°; C3-C6-C7-C8 91° | 4.4 |
| 5 | C1-O2-C3-O4 -62°; O2-C3-O4-H13 -62°; O2-C3-C6-C7 -178°; C3-C6-C7-C8 164° | 4.7 |

CO[C@@](O)([SiH3])CP(C)C

| conformer | shape | ΔE (kJ/mol) |
| --- | --- | --- |
| 1 | C1-O2-C3-O4 -62°; O2-C3-O4-H13 -70°; O2-C3-C6-P7 61°; C3-C6-P7-C8 -94° | 0.0 |
| 2 | C1-O2-C3-O4 -63°; O2-C3-O4-H13 -68°; O2-C3-C6-P7 -67°; C3-C6-P7-C8 -172° | 6.5 |
| 3 | C1-O2-C3-O4 56°; O2-C3-O4-H13 64°; O2-C3-C6-P7 -68°; C3-C6-P7-C8 86° | 9.6 |
| 4 | C1-O2-C3-O4 66°; O2-C3-O4-H13 57°; O2-C3-C6-P7 -167°; C3-C6-P7-C8 175° | 11.5 |

CO[C@@](O)([SiH3])CS

| conformer | shape | ΔE (kJ/mol) |
| --- | --- | --- |
| 1 | C1-O2-C3-O4 -61°; O2-C3-O4-H11 -74°; O2-C3-C6-S7 67°; C3-C6-S7-H17 -61° | 0.0 |
| 2 | C1-O2-C3-O4 60°; O2-C3-O4-H11 65°; O2-C3-C6-S7 -63°; C3-C6-S7-H17 48° | 9.7 |
| 3 | C1-O2-C3-O4 -57°; O2-C3-O4-H11 -56°; O2-C3-C6-S7 -175°; C3-C6-S7-H17 -52° | 15.1 |
| 4 | C1-O2-C3-O4 62°; O2-C3-O4-H11 63°; O2-C3-C6-S7 -55°; C3-C6-S7-H17 -158° | 15.6 |
| 5 | C1-O2-C3-O4 66°; O2-C3-O4-H11 59°; O2-C3-C6-S7 -56°; C3-C6-S7-H17 -74° | 17.9 |

17
CO[C@@](O)([SiH3])CS conformer 1, 0.0 kJ/mol
C -1.2186 -1.5810 0.6082
O 0.0697 -0.9953 0.5366
C 0.1368 0.1789 -0.2516
O -0.2184 -0.0714 -1.5885
Si -1.0395 1.5773 0.3283
C 1.5906 0.6291 -0.1410
S 2.7394 -0.5346 -0.9291
H -1.9063 -0.9553 1.1836
H -1.0990 -2.5310 1.1200
H -1.6306 -1.7470 -0.3861
H 0.5250 -0.5490 -1.9871
H -0.5929 2.8288 -0.3103
H -2.4306 1.2861 -0.0567
H -0.9407 1.7061 1.7955
H 1.7285 1.5693 -0.6719
H 1.8606 0.7669 0.9033
H 2.4260 -1.5777 -0.1532

17
CO[C@@](O)([SiH3])CS conformer 2, 9.7 kJ/mol
C -0.0281 -2.1020 0.2139
O 0.0861 -0.9578 -0.6261
C 0.3732 0.2575 0.0392
O 1.6070 0.1767 0.7373
Si 0.4677 1.5649 -1.3530
C -0.6444 0.5928 1.1203
S -2.3033 0.8449 0.4493
H 0.8113 -2.1677 0.9041
H -0.0265 -2.9633 -0.4467
H -0.9629 -2.0889 0.7780
H 2.3073 0.0661 0.0875
H 0.3338 2.9063 -0.7549
H 1.8289 1.4147 -1.9154
H -0.5283 1.3582 -2.4138
H -0.6416 -0.1728 1.8941
H -0.3619 1.5353 1.5845
H -2.3184 -0.2649 -0.2984

17
CO[C@@](O)([SiH3])CS conformer 3, 15.1 kJ/mol
C -1.6284 0.3052 1.5761
O -0.4940 0.8768 0.9389
C 0.2299 0.0273 0.0677
O 0.6602 -1.1386 0.7447
Si -0.7524 -0.5699 -1.4781
C 1.4236 0.8893 -0.3275
S 2.4841 0.1272 -1.5760
H -2.4564 0.1781 0.8795
H -1.9186 1.0046 2.3541
H -1.3857 -0.6576 2.0237
H 1.1760 -0.8523 1.5081
H -0.1464 -1.7756 -2.0593
H -2.1394 -0.8806 -1.0834
H -0.7683 0.5410 -2.4471
H 1.0672 1.8199 -0.7652
H 1.9936 1.1351 0.5702
H 2.6550 -1.0298 -0.9263

17
CO[C@@](O)([SiH3])CS conformer 4, 15.6 kJ/mol
C 0.9631 1.2272 -1.5286
O -0.1924 0.4787 -1.1614
C -0.3324 0.2158 0.2178
O -0.4687 1.4178 0.9623
Si -1.9270 -0.8317 0.3465
C 0.8936 -0.4534 0.8233
S 1.2646 -1.9613 -0.1187
H 0.8040 1.5435 -2.5545
H 1.8601 0.6080 -1.4817
H 1.0811 2.1023 -0.8909
H -1.2811 1.8470 0.6783
H -1.9715 -1.4588 1.6813
H -3.0338 0.1432 0.2289
H -2.0383 -1.8453 -0.7116
H 1.7361 0.2362 0.8062
H 0.6732 -0.7120 1.8551
H 1.9695 -2.5571 0.8478

CO[C@@](O)([SiH3])Cc1ccncc1

| conformer | shape | ΔE (kJ/mol) |
| --- | --- | --- |
| 1 | C1-O2-C3-O4 -63°; O2-C3-O4-H16 -66°; O2-C3-C6-C7 66°; C3-C6-C7-C8 -83° | 0.0 |
| 2 | C1-O2-C3-O4 -67°; O2-C3-O4-H16 -63°; O2-C3-C6-C7 -71°; C3-C6-C7-C8 73° | 1.8 |
| 3 | C1-O2-C3-O4 64°; O2-C3-O4-H16 60°; O2-C3-C6-C7 -166°; C3-C6-C7-C8 106° | 5.0 |
| 4 | C1-O2-C3-O4 59°; O2-C3-O4-H16 60°; O2-C3-C6-C7 -70°; C3-C6-C7-C8 64° | 5.6 |

CO[C@@H](O)CBr

| conformer | shape | ΔE (kJ/mol) |
| --- | --- | --- |
| 1 | C1-O2-C3-O4 64°; O2-C3-O4-H11 70°; O2-C3-C5-Br6 -68° | 0.0 |
| 2 | C1-O2-C3-O4 73°; O2-C3-O4-H11 52°; O2-C3-C5-Br6 69° | 5.5 |
| 3 | C1-O2-C3-O4 65°; O2-C3-O4-H11 179°; O2-C3-C5-Br6 179° | 7.2 |
| 4 | C1-O2-C3-O4 66°; O2-C3-O4-H11 65°; O2-C3-C5-Br6 176° | 7.2 |
| 5 | C1-O2-C3-O4 -67°; O2-C3-O4-H11 -59°; O2-C3-C5-Br6 57° | 10.1 |

13
CO[C@@H](O)CBr conformer 1, 0.0 kJ/mol
C 1.3569 0.0325 1.4077
O 0.5675 0.6083 0.3810
C -0.1417 -0.3423 -0.3511
O -1.0791 -1.0353 0.4164
C -0.7596 0.3654 -1.5382
Br -2.1527 1.5959 -0.9752
H 2.0907 -0.6601 0.9867
H 0.7384 -0.4985 2.1297
H 1.8739 0.8508 1.8979
H 0.5412 -1.1129 -0.7288
H -1.7803 -0.4114 0.6389
H -0.0182 0.9555 -2.0644
H -1.2370 -0.3477 -2.2007

13
CO[C@@H](O)CBr conformer 2, 5.5 kJ/mol
C 0.0569 1.4867 -1.2198
O 0.6230 0.4425 -0.4435
C -0.3294 -0.2805 0.2645
O -1.0894 -1.1126 -0.5801
C 0.3973 -1.1138 1.2963
Br 1.1581 -0.0019 2.6855
H -0.4120 2.2304 -0.5720
H -0.6824 1.0995 -1.9206
H 0.8726 1.9479 -1.7666
H -1.0545 0.3833 0.7425
H -0.4686 -1.6304 -1.1021
H -0.2914 -1.7962 1.7799
H 1.2196 -1.6549 0.8362

13
CO[C@@H](O)CBr conformer 3, 7.2 kJ/mol
C -0.2836 1.1770 -1.6078
O 0.5791 0.4846 -0.7176
C -0.0975 -0.1220 0.3254
O -0.9265 -1.1271 -0.2059
C 0.9762 -0.6853 1.2321
Br 0.1540 -1.5315 2.7729
H -0.8920 1.9036 -1.0630
H -0.9351 0.4843 -2.1361
H 0.3546 1.6976 -2.3139
H -0.7083 0.6146 0.8667
H -1.3869 -1.5493 0.5253
H 1.5458 -1.4473 0.7123
H 1.6201 0.1007 1.6096

13
CO[C@@H](O)CBr conformer 4, 7.2 kJ/mol
C -0.6301 -1.8731 -0.0361
O -0.7687 -0.4859 -0.3012
C 0.2792 0.2738 0.2292
O 1.5036 -0.0104 -0.3804
C -0.1662 1.7106 0.0489
Br 1.0955 2.9434 0.8386
H -0.5961 -2.0554 1.0406
H 0.2729 -2.2726 -0.4949
H -1.5035 -2.3596 -0.4571
H 0.4295 0.0408 1.2869
H 1.4473 0.2581 -1.3019
H -0.2422 1.9561 -1.0071
H -1.1212 1.8742 0.5345